## Computed conformers of NS(=O)(=O)[C@]12CCCC[C@@H]1CSC2 (gas phase, atoms numbered as in the SMILES, hydrogens last, machine-learned potential, ±0.4 kJ/mol)

conformer: shape | relative energy (kJ/mol)
- 1: H14-N1-S2-O3 166°; N1-S2-C5-C6 -174°; S2 on C5 axial; C13 on C5 equatorial; C11 on C10 equatorial | 0.00
- 2: H14-N1-S2-O3 -37°; N1-S2-C5-C6 166°; S2 on C5 axial; C13 on C5 equatorial; C11 on C10 equatorial | 1.75
- 3: H14-N1-S2-O3 -101°; N1-S2-C5-C6 -113°; S2 on C5 axial; C13 on C5 equatorial; C11 on C10 equatorial | 2.71
- 4: H14-N1-S2-O3 -2°; N1-S2-C5-C6 67°; S2 on C5 axial; C13 on C5 equatorial; C11 on C10 equatorial | 13.69
- 5: H14-N1-S2-O3 0°; N1-S2-C5-C6 -64° | 19.83